**Proton affinities (computed, isolated molecules, 298.15 K, ±1.9 kJ/mol)**

**Nc1ccccc1F**

ion formed	atom	proton affinity (kJ/mol)
[NH3+]c1ccccc1F	N	864.9

**C#CCCOS(=O)(=O)O**

ion formed	atom	proton affinity (kJ/mol)
C#CCCOS(=O)(O)=[OH+]	O	782.9
C#CCC[OH+]S(=O)(=O)O	O	724.5
C#CCCOS(=O)(=O)[OH2+]	O	723.1

**C=CC(CC#N)=NC**

ion formed	atom	proton affinity (kJ/mol)
C=CC(CC#N)=[NH+]C	N	930.3
C=CC(CC#[NH+])=NC	N	801.8

**Nc1cc(N)sn1**

ion formed	atom	proton affinity (kJ/mol)
Nc1cc(N)s[nH+]1	N	949.7
Nc1cc([NH3+])ns1	N	877.0

**SC[SiH2]Br**

ion formed	atom	proton affinity (kJ/mol)
[SH2+]C[SiH2]Br	S	783.1

**O=CCSCCO**

ion formed	atom	proton affinity (kJ/mol)
OCCSCC=[OH+]	O	862.0
O=CCSCC[OH2+]	O	858.0
O=CC[SH+]CCO	S	841.8